## Enthalpies of homolysis (calculated, isolated molecules, 298.15 K, some bonds left out, machine-learned potential, ±0.5 kcal/mol)

### CP(C)c1csc(N)c1

bond: radicals formed; enthalpy of homolysis (kcal/mol)
C-H: CP(C)c1[c]sc(N)c1 + hydrogen atom, [H]; 117.3
C-H: CP(C)c1[c]c(N)sc1 + hydrogen atom, [H]; 115.4
C-N: CP(C)c1c[c]sc1 + amino radical, [NH2]; 104.1
C-H: [CH2]P(C)c1csc(N)c1 + hydrogen atom, [H]; 97.3
C-P: C[P]C + Nc1c[c]cs1; 89.1
N-H: CP(C)c1csc([NH])c1 + hydrogen atom, [H]; 81.7
C-P: methyl radical, [CH3] + C[P]c1csc(N)c1; 70.2

### O=C(NCC1CC1)OCS

C-H: O=C(NCC1[CH]C1)OCS + hydrogen atom, [H]; 108.9
N-H: O=C([N]CC1CC1)OCS + hydrogen atom, [H]; 108.6
C-H: O=C(NC[C]1CC1)OCS + hydrogen atom, [H]; 106.8
C-N: O=[C]OCS + [NH]CC1CC1; 103.1
C-O: O=[C]NCC1CC1 + [O]CS; 99.1
C-H: O=C(NCC1CC1)O[CH]S + hydrogen atom, [H]; 96.9
C-N: [NH]C(=O)OCS + [CH2]C1CC1; 94.8
C-C: [CH2]NC(=O)OCS + [CH]1CC1; 93.2
S-H: O=C(NCC1CC1)OC[S] + hydrogen atom, [H]; 87.9
C-O: [O]C(=O)NCC1CC1 + [CH2]S; 83.4
C-S: [CH2]OC(=O)NCC1CC1 + sulfanyl radical, [SH]; 74.7